Calculated enthalpies of isomers (isolated molecules, 298.15 K)

C7H7NS (±0.018 eV):

isomer	enthalpy above the lowest of these (eV)
CCc1cscc1C#N	0.000
C=Cc1cccc(S)n1	0.242
C=Cc1ccnc(S)c1	0.317
C=Cc1ccc(S)nc1	0.327
C=Cc1cc(S)ccn1	0.328
C=Cc1ccc(S)cn1	0.377
C=Cc1cnccc1S	0.436
C=Cc1ccncc1S	0.460
C=Cc1cncc(S)c1	0.461
C#Cc1cscc1CN	1.653
C#Cc1ccc(CN)s1	1.721
C#Cc1ccc(SC)[nH]1	1.721

C5H9NO4 (±0.009 eV):

isomer	enthalpy above the lowest of these (eV)
COC[C@@H](O)/C=C/[N+](=O)[O-]	0.000
COC[C@@H](O)/C=C\[N+](=O)[O-]	0.104